Computed acidities (isolated molecules, 298.15 K, ±2 kJ/mol)

**C[Si](C)(C)C(=O)C=CCO**

ion formed: atom; deprotonation enthalpy (kJ/mol)
- C[Si](C)(C)C(=O)C=CC[O-]: O; 1515.5

**O=C(O)N1CCC(Br)CC1**

- O=C([O-])N1CCC(Br)CC1: O; 1419.7

**CC(=O)OC(C)c1ccc(N)cc1**

- CC(=O)OC(C)c1ccc([NH-])cc1: N; 1513.2
- [CH2-]C(=O)OC(C)c1ccc(N)cc1: C; 1549.7

**CS(=O)C1C2CC21**

- [CH2-]S(=O)C1C2CC21: C; 1562.8
- CS(=O)[C-]1C2CC12: C; 1574.4

**CC(C)CC(=NO)C(N)=O**

- CC(C)CC(=N[O-])C(N)=O: O; 1434.7
- CC(C)CC(=NO)C([NH-])=O: N; 1496.8

**COc1ccc(CCCC(=O)O)cc1**

- COc1ccc(CCCC(=O)[O-])cc1: O; 1431.0
- COc1ccc(CC[CH-]C(=O)O)cc1: C; 1529.4